Isomers (computed, gas phase, 298.15 K)

C7H8N2OS (±2 kJ/mol)

| isomer | ΔH relative to the lowest isomer listed (kJ/mol) |
| --- | --- |
| O/N=C(\S)Cc1ccncc1 | 170 |
| NC(=O)[C@H]1CN1c1cccs1 | 107 |
| NC(=O)N1C[C@H]1c1cccs1 | 76 |
| NC(=O)[C@H]1N[C@@H]1c1cccs1 | 72 |
| N=C(Cc1cccs1)C(N)=O | 0 |

C10H13F3N2O5S (±1.3 kJ/mol)

| isomer | ΔH relative to the lowest isomer listed (kJ/mol) |
| --- | --- |
| C=C[C@H]1NCO[C@@]1(S)O[C@H](C=O)NC(=O)COC(F)(F)F | 8 |
| C=C[C@H]1NCO[C@@]1(S)O[C@@H](C=O)NC(=O)COC(F)(F)F | 7 |
| C=C[C@H]1NCO[C@]1(S)O[C@@H](C=O)NC(=O)COC(F)(F)F | 1 |
| C=C[C@H]1NCO[C@]1(S)O[C@H](C=O)NC(=O)COC(F)(F)F | 0 |

C3H9NOSi2 (±0.7 kJ/mol)

| isomer | ΔH relative to the lowest isomer listed (kJ/mol) |
| --- | --- |
| O=C1N[C@H]([SiH3])[C@@H]1[SiH3] | 7 |
| O=C1N[C@H]([SiH3])[C@H]1[SiH3] | 0 |